Calculated conformers (gas phase, atoms numbered as in the SMILES, hydrogens last, from a machine-learned potential, ±0.4 kJ/mol)

**CN[C@@H]1CC[C@@]2(NS(=O)(=O)[C@@H]3C[C@H]([N+](=O)[O-])CCCS3)C[C@H]2N1**

conformer  shape                                                                                              ΔE (kJ/mol)
1          C1-N2-C3-C4 -174°; C5-C6-N7-S8 -82°; C6-N7-S8-O9 -178°; N7-S8-C11-C12 -175°; C12-C13-N14-O15 139°  0.0
2          C1-N2-C3-C4 63°; C5-C6-N7-S8 75°; C6-N7-S8-O9 -176°; N7-S8-C11-C12 -179°; C12-C13-N14-O15 -44°     7.2
3          C1-N2-C3-C4 60°; C5-C6-N7-S8 -71°; C6-N7-S8-O9 119°; N7-S8-C11-C12 -173°; C12-C13-N14-O15 -51°     7.9
4          C1-N2-C3-C4 -69°; C5-C6-N7-S8 85°; C6-N7-S8-O9 -29°; N7-S8-C11-C12 73°; C12-C13-N14-O15 138°       11.8
5          C1-N2-C3-C4 -90°; C5-C6-N7-S8 70°; C6-N7-S8-O9 -143°; N7-S8-C11-C12 -175°; C12-C13-N14-O15 131°    14.0

**CN[C@@H]1CC[C@]2(NS(=O)(=O)[C@@H]3C[C@@H]([N+](=O)[O-])CCCS3)C[C@@H]2N1**

conformer  shape                                                                                              ΔE (kJ/mol)
1          C1-N2-C3-C4 -176°; C5-C6-N7-S8 -73°; C6-N7-S8-O9 -36°; N7-S8-C11-C12 -176°; C12-C13-N14-O15 -147°  0.0
2          C1-N2-C3-C4 -69°; C5-C6-N7-S8 88°; C6-N7-S8-O9 -14°; N7-S8-C11-C12 -169°; C12-C13-N14-O15 154°     1.9
3          C1-N2-C3-C4 -69°; C5-C6-N7-S8 -67°; C6-N7-S8-O9 114°; N7-S8-C11-C12 80°; C12-C13-N14-O15 -88°      2.2
4          C1-N2-C3-C4 49°; C5-C6-N7-S8 66°; C6-N7-S8-O9 16°; N7-S8-C11-C12 -60°; C12-C13-N14-O15 75°         5.0
5          C1-N2-C3-C4 -175°; C5-C6-N7-S8 80°; C6-N7-S8-O9 11°; N7-S8-C11-C12 -47°; C12-C13-N14-O15 -95°      8.2

**CN[C@@H]1CC[C@@H]2[C@H](C1)[C@@H]2NC(=O)n1c(S(C)(=O)=O)cnc1C**

conformer  shape                                                                                                                                     ΔE (kJ/mol)
1          C1-N2-C3-C4 -78°; C7-C9-N10-C11 67°; C9-N10-C11-O12 -6°; N10-C11-N13-C14 23°; N13-C14-S15-C16 -178°; hydrogen bond N10-H···O18 1.92 Å     0.0
2          C1-N2-C3-C4 -58°; C7-C9-N10-C11 -179°; C9-N10-C11-O12 10°; N10-C11-N13-C14 -32°; N13-C14-S15-C16 -65°; hydrogen bond N10-H···O17 1.94 Å   0.2
3          C1-N2-C3-C4 -67°; C7-C9-N10-C11 76°; C9-N10-C11-O12 -3°; N10-C11-N13-C14 -32°; N13-C14-S15-C16 -65°; hydrogen bond N10-H···O17 1.85 Å     3.0
4          C1-N2-C3-C4 -69°; C7-C9-N10-C11 -142°; C9-N10-C11-O12 3°; N10-C11-N13-C14 34°; N13-C14-S15-C16 65°; hydrogen bond N10-H···O18 1.85 Å      3.7
5          C1-N2-C3-C4 -161°; C7-C9-N10-C11 -143°; C9-N10-C11-O12 0°; N10-C11-N13-C14 -32°; N13-C14-S15-C16 -176°; hydrogen bond N10-H···O18 2.02 Å  7.7

**CN[C@@H]1CC[C@@H]2[C@H](C1)[C@H]2NC(=O)n1c(S(C)(=O)=O)cnc1C**

conformer  shape                                                                                                                                    ΔE (kJ/mol)
1          C1-N2-C3-C4 -68°; C7-C9-N10-C11 -71°; C9-N10-C11-O12 -2°; N10-C11-N13-C14 -32°; N13-C14-S15-C16 -64°; hydrogen bond N10-H···O17 1.89 Å   0.0
2          C1-N2-C3-C4 -176°; C7-C9-N10-C11 -70°; C9-N10-C11-O12 -2°; N10-C11-N13-C14 -31°; N13-C14-S15-C16 -65°; hydrogen bond N10-H···O17 1.88 Å  0.4
3          C1-N2-C3-C4 -176°; C7-C9-N10-C11 -54°; C9-N10-C11-O12 170°; N10-C11-N13-C14 122°; N13-C14-S15-C16 81°                                    3.7
4          C1-N2-C3-C4 -170°; C7-C9-N10-C11 131°; C9-N10-C11-O12 7°; N10-C11-N13-C14 119°; N13-C14-S15-C16 84°                                      5.0
5          C1-N2-C3-C4 -176°; C7-C9-N10-C11 141°; C9-N10-C11-O12 12°; N10-C11-N13-C14 39°; N13-C14-S15-C16 170°; hydrogen bond N10-H···O17 2.06 Å   6.8

**CN[C@@H]1CC[C@@H]2[C@H](F)[C@H](F)C[C@]21/C=C\Cl**

conformer  shape                                    ΔE (kJ/mol)
1          C1-N2-C3-C4 -164°; C11-C12-C13-C14 54°   0.0
2          C1-N2-C3-C4 -157°; C11-C12-C13-C14 54°   5.9
3          C1-N2-C3-C4 -59°; C11-C12-C13-C14 51°    7.0
4          C1-N2-C3-C4 -180°; C11-C12-C13-C14 166°  15.3
5          C1-N2-C3-C4 -61°; C11-C12-C13-C14 164°   20.3

**CN[C@@H]1CC[C@@H]2C[C@@H](C(C)(C)C)C[C@H]2[C@@H]1C(=O)[C@@H]1CCCNC1**

conformer  shape                                                                                                                                                                                                                       ΔE (kJ/mol)
1          C1-N2-C3-C4 -79°; C7-C8-C9-C10 -65°; C14-C15-C16-O17 -37°; C15-C16-C18-C19 -84°; N2 on C3 axial; C7 on C6 equatorial; C13 on C14 equatorial; C16 on C15 equatorial; C16 on C18 equatorial; hydrogen bond N2-H···O17 2.23 Å  0.0
2          C1-N2-C3-C4 -81°; C7-C8-C9-C10 -65°; C14-C15-C16-O17 -50°; C15-C16-C18-C19 55°; N2 on C3 axial; C7 on C6 equatorial; C13 on C14 equatorial; C16 on C15 equatorial; C16 on C18 equatorial; hydrogen bond N2-H···O17 2.12 Å   2.9
3          C1-N2-C3-C4 -59°; C7-C8-C9-C10 56°; C14-C15-C16-O17 -13°; C15-C16-C18-C19 98°; N2 on C3 axial; C7 on C6 equatorial; C13 on C14 equatorial; C16 on C15 equatorial; C16 on C18 equatorial                                     11.2
4          C1-N2-C3-C4 -50°; C7-C8-C9-C10 55°; C14-C15-C16-O17 -24°; C15-C16-C18-C19 41°; N2 on C3 axial; C7 on C6 equatorial; C13 on C14 equatorial; C16 on C15 equatorial; C16 on C18 equatorial                                     12.9
5          C1-N2-C3-C4 -77°; C7-C8-C9-C10 177°; C14-C15-C16-O17 84°; C15-C16-C18-C19 -158°; N2 on C3 axial; C7 on C6 equatorial; C13 on C14 equatorial; C16 on C15 equatorial; C16 on C18 equatorial                                   16.2